Bond dissociation enthalpies, computed (isolated molecules, 298.15 K, machine-learned potential, ±1.7 kJ/mol):

FC(F)CP:

| bond | radicals formed | bond dissociation enthalpy (kJ/mol) |
| --- | --- | --- |
| C-F | [F] + F[CH]CP | 501.1 |
| C-H | F[C](F)CP + [H] | 418.5 |
| C-H | FC(F)[CH]P + [H] | 413.5 |
| C-C | F[CH]F + [CH2]P | 382.6 |
| P-H | FC(F)C[PH] + [H] | 345.2 |
| C-P | [CH2]C(F)F + [PH2] | 305.2 |

FCCP:

| bond | radicals formed | bond dissociation enthalpy (kJ/mol) |
| --- | --- | --- |
| C-F | [F] + [CH2]CP | 467.1 |
| C-H | F[CH]CP + [H] | 412.6 |
| C-H | FC[CH]P + [H] | 409.5 |
| C-C | [CH2]F + [CH2]P | 369.6 |
| P-H | FCC[PH] + [H] | 344.6 |
| C-P | [CH2]CF + [PH2] | 301.8 |

FCCPc1ccncc1:

| bond | radicals formed | bond dissociation enthalpy (kJ/mol) |
| --- | --- | --- |
| C-H | FCCPc1[c]cncc1 + [H] | 470.6 |
| C-F | [F] + [CH2]CPc1ccncc1 | 465.0 |
| C-H | FCCPc1c[c]ncc1 + [H] | 448.2 |
| C-H | F[CH]CPc1ccncc1 + [H] | 409.8 |
| C-H | FC[CH]Pc1ccncc1 + [H] | 408.7 |
| C-C | [CH2]F + [CH2]Pc1ccncc1 | 369.4 |
| C-P | FCC[PH] + [c]1ccncc1 | 352.6 |
| P-H | FCC[P]c1ccncc1 + [H] | 328.6 |
| C-P | [CH2]CF + [PH]c1ccncc1 | 290.7 |

FCP:

| bond | radicals formed | bond dissociation enthalpy (kJ/mol) |
| --- | --- | --- |
| C-F | [F] + [CH2]P | 441.6 |
| C-H | F[CH]P + [H] | 403.2 |
| P-H | FC[PH] + [H] | 345.0 |
| C-P | [CH2]F + [PH2] | 292.6 |

N#CCCP:

| bond | radicals formed | bond dissociation enthalpy (kJ/mol) |
| --- | --- | --- |
| C-C | [C]#N + [CH2]CP | 495.7 |
| C-H | N#CC[CH]P + [H] | 407.8 |
| C-H | N#C[CH]CP + [H] | 380.3 |
| P-H | N#CCC[PH] + [H] | 343.4 |
| C-C | [CH2]C#N + [CH2]P | 328.4 |
| C-P | [CH2]CC#N + [PH2] | 298.4 |

N#CCCPCCl:

| bond | radicals formed | bond dissociation enthalpy (kJ/mol) |
| --- | --- | --- |
| C-C | [C]#N + [CH2]CPCCl | 496.5 |
| C-H | N#CC[CH]PCCl + [H] | 409.9 |
| C-H | N#CCCP[CH]Cl + [H] | 391.5 |
| C-H | N#C[CH]CPCCl + [H] | 383.1 |
| P-H | N#CCC[P]CCl + [H] | 342.2 |
| C-C | [CH2]C#N + [CH2]PCCl | 330.0 |
| C-Cl | [CH2]PCCC#N + [Cl] | 328.5 |
| C-P | [CH2]CC#N + [PH]CCl | 309.7 |
| C-P | N#CCC[PH] + [CH2]Cl | 295.1 |

N#CCCPc1ccc(C#N)cc1:

| bond | radicals formed | bond dissociation enthalpy (kJ/mol) |
| --- | --- | --- |
| C-C | N#CCCPc1cc[c]cc1 + [C]#N | 552.2 |
| C-C | [C]#N + [CH2]CPc1ccc(C#N)cc1 | 494.2 |
| C-H | N#CCCPc1c[c]c(C#N)cc1 + [H] | 474.0 |
| C-H | N#CCCPc1[c]cc(C#N)cc1 + [H] | 469.5 |
| C-H | N#CC[CH]Pc1ccc(C#N)cc1 + [H] | 408.8 |
| C-H | N#C[CH]CPc1ccc(C#N)cc1 + [H] | 379.0 |
| C-P | N#CCC[PH] + N#Cc1cc[c]cc1 | 356.9 |
| C-C | [CH2]C#N + [CH2]Pc1ccc(C#N)cc1 | 329.6 |
| P-H | N#CCC[P]c1ccc(C#N)cc1 + [H] | 327.1 |
| C-P | [CH2]CC#N + N#Cc1ccc([PH])cc1 | 285.6 |

N#CCP:

| bond | radicals formed | bond dissociation enthalpy (kJ/mol) |
| --- | --- | --- |
| C-C | [C]#N + [CH2]P | 485.4 |
| C-H | N#C[CH]P + [H] | 379.1 |
| P-H | N#CC[PH] + [H] | 344.3 |
| C-P | [CH2]C#N + [PH2] | 266.5 |